Proton affinities (calculated, isolated molecules, 298.15 K, from a machine-learned potential, ±0.02 eV)

CCc1cccc(C(=O)CBr)c1:

ion formed	atom	proton affinity (eV)
CCc1cccc(C(=[OH+])CBr)c1	O	8.949

O=C(O)C(=O)C1CO1:

ion formed	atom	proton affinity (eV)
O=C(C(O)=[OH+])C1CO1	O	8.231
O=C(O)C(=O)C1C[OH+]1	O	8.127
O=C(O)C(=[OH+])C1CO1	O	7.901
O=C([OH2+])C(=O)C1CO1	O	7.178

COC(=O)NCNC(C)=O:

ion formed	atom	proton affinity (eV)
COC(=O)NCNC(C)=[OH+]	O	9.664

NC(=O)c1cccc2cc([N+](=O)[O-])[nH]c12:

ion formed	atom	proton affinity (eV)
NC(=[OH+])c1cccc2cc([N+](=O)[O-])[nH]c12	O	8.809

C1CCOCOC1:

ion formed	atom	proton affinity (eV)
C1CC[OH+]COC1	O	8.532

NC(=O)c1cccc(NC[N+](=O)[O-])c1:

ion formed	atom	proton affinity (eV)
NC(=[OH+])c1cccc(NC[N+](=O)[O-])c1	O	9.298
NC(=O)c1cccc([NH2+]C[N+](=O)[O-])c1	N	8.702

CCN(C=O)CCF:

ion formed	atom	proton affinity (eV)
CCN(C=[OH+])CCF	O	9.219

C=CCS(=O)(=O)NCC#N:

ion formed	atom	proton affinity (eV)
C=CCS(=O)(=[OH+])NCC#N	O	8.166
C=CCS(=O)(=O)NCC#[NH+]	N	7.924

CC(=O)OC(C)C(F)(F)F:

ion formed	atom	proton affinity (eV)
CC(=[OH+])OC(C)C(F)(F)F	O	8.268

N#CCCc1cccc(F)c1:

ion formed	atom	proton affinity (eV)
[NH+]#CCCc1cccc(F)c1	N	8.292

CC(C)(C)c1cnc(CN)nc1:

ion formed	atom	proton affinity (eV)
CC(C)(C)c1cnc(CN)[nH+]c1	N	10.070
CC(C)(C)c1cnc(C[NH3+])nc1	N	9.902

C=CCNC(=O)OCS:

ion formed	atom	proton affinity (eV)
C=CCNC(=[OH+])OCS	O	9.047
C=CCNC(=O)[OH+]CS	O	7.969
C=CCNC(=O)OC[SH2+]	S	7.920